## Computed conformers (isolated molecules, atoms numbered as in the SMILES, hydrogens last, ±0.1 kcal/mol)

### N#CC[C@@H](CO)C(=O)O

| conformer | shape | energy above the lowest (kcal/mol) |
| --- | --- | --- |
| 1 | C2-C3-C4-C5 66°; C3-C4-C5-O6 59°; C4-C5-O6-H15 71°; C3-C4-C7-O8 -119°; C4-C7-O9-H16 -180°; hydrogen bond O6-H···O8 2.19 Å | 0.00 |
| 2 | C2-C3-C4-C5 179°; C3-C4-C5-O6 54°; C4-C5-O6-H15 57°; C3-C4-C7-O8 -79°; C4-C7-O9-H16 -177°; hydrogen bond O6-H···O8 2.08 Å | 1.00 |
| 3 | C2-C3-C4-C5 -63°; C3-C4-C5-O6 -59°; C4-C5-O6-H15 176°; C3-C4-C7-O8 -136°; C4-C7-O9-H16 -180° | 1.56 |
| 4 | C2-C3-C4-C5 -57°; C3-C4-C5-O6 -57°; C4-C5-O6-H15 172°; C3-C4-C7-O8 17°; C4-C7-O9-H16 -179° | 1.80 |
| 5 | C2-C3-C4-C5 -79°; C3-C4-C5-O6 55°; C4-C5-O6-H15 67°; C3-C4-C7-O8 -120°; C4-C7-O9-H16 -176° | 1.96 |

### N#CC[C@@H](CO)CC(=O)O

| conformer | shape | energy above the lowest (kcal/mol) |
| --- | --- | --- |
| 1 | C2-C3-C4-C5 -63°; C3-C4-C5-O6 -173°; C4-C5-O6-H16 -174°; C3-C4-C7-C8 68°; C4-C7-C8-O9 1° | 0.00 |
| 2 | C2-C3-C4-C5 60°; C3-C4-C5-O6 61°; C4-C5-O6-H16 -175°; C3-C4-C7-C8 168°; C4-C7-C8-O9 -8° | 0.22 |
| 3 | C2-C3-C4-C5 -65°; C3-C4-C5-O6 -58°; C4-C5-O6-H16 -179°; C3-C4-C7-C8 166°; C4-C7-C8-O9 -7° | 0.41 |
| 4 | C2-C3-C4-C5 64°; C3-C4-C5-O6 53°; C4-C5-O6-H16 78°; C3-C4-C7-C8 -61°; C4-C7-C8-O9 -85°; hydrogen bond O6-H···O9 2.05 Å | 1.16 |
| 5 | C2-C3-C4-C5 178°; C3-C4-C5-O6 -178°; C4-C5-O6-H16 73°; C3-C4-C7-C8 -60°; C4-C7-C8-O9 5° | 1.28 |

### N#CC[C@@H](CO)CC(N)=O

| conformer | shape | energy above the lowest (kcal/mol) |
| --- | --- | --- |
| 1 | C2-C3-C4-C5 -176°; C3-C4-C5-O6 51°; C4-C5-O6-H16 65°; C3-C4-C7-C8 -54°; C4-C7-C8-N9 108°; hydrogen bond O6-H···O10 1.87 Å | 0.00 |
| 2 | C2-C3-C4-C5 -176°; C3-C4-C5-O6 -59°; C4-C5-O6-H16 175°; C3-C4-C7-C8 -54°; C4-C7-C8-N9 106° | 2.84 |
| 3 | C2-C3-C4-C5 -74°; C3-C4-C5-O6 -59°; C4-C5-O6-H16 -74°; C3-C4-C7-C8 56°; C4-C7-C8-N9 -116° | 3.01 |
| 4 | C2-C3-C4-C5 -76°; C3-C4-C5-O6 -173°; C4-C5-O6-H16 -77°; C3-C4-C7-C8 -96°; C4-C7-C8-N9 110°; hydrogen bond O6-H···O10 1.89 Å | 3.14 |
| 5 | C2-C3-C4-C5 60°; C3-C4-C5-O6 68°; C4-C5-O6-H16 -160°; C3-C4-C7-C8 -180°; C4-C7-C8-N9 101° | 3.48 |